## Deprotonation enthalpies (calculated, gas phase, 298.15 K, ±0.02 eV)

### ON=CCC(F)(F)F

| ion formed | atom | deprotonation enthalpy (eV) |
| --- | --- | --- |
| [O-]N=CCC(F)(F)F | O | 15.315 |

### ON=CCC(F)F

| ion formed | atom | deprotonation enthalpy (eV) |
| --- | --- | --- |
| [O-]N=CCC(F)F | O | 15.305 |